Isomers of C9H16O, computed (isolated molecules, 298.15 K, from a machine-learned potential, ±0.009 eV):

isomer,ΔH relative to the lowest isomer listed (eV)
CO[C@H]1C[C@H]1/C=C/C(C)C,0.000
CO[C@H]1C[C@@H]1/C=C/C(C)C,0.019
CO[C@H]1C[C@@H]1/C=C\C(C)C,0.025
CO[C@H]1C[C@H]1/C=C\C(C)C,0.035